Conformers, computed (gas phase, atoms numbered as in the SMILES, hydrogens last, ±0.4 kJ/mol)

CC(=O)c1c(C(C)(C)C)ccc2cc(N(C)C)cnc12:

conformer	shape	ΔE (kJ/mol)
1	C1-C2-C4-C5 106°; C4-C5-C6-C7 -47°; C13-C14-N15-C16 -2°	0.0
2	C1-C2-C4-C5 -107°; C4-C5-C6-C7 165°; C13-C14-N15-C16 -10°	1.0
3	C1-C2-C4-C5 106°; C4-C5-C6-C7 -167°; C13-C14-N15-C16 -153°	1.3
4	C1-C2-C4-C5 -110°; C4-C5-C6-C7 165°; C13-C14-N15-C16 -130°	2.3

CC(=O)c1c(C(C)(C)CC(=O)O)ccc2nc(F)ncc12:

conformer	shape	ΔE (kJ/mol)
1	C1-C2-C4-C5 -95°; C4-C5-C6-C7 -115°; C5-C6-C9-C10 -59°; C6-C9-C10-O11 -6°; C9-C10-O12-H33 179°	0.0
2	C1-C2-C4-C5 -103°; C4-C5-C6-C7 173°; C5-C6-C9-C10 65°; C6-C9-C10-O11 -70°; C9-C10-O12-H33 -180°	3.8
3	C1-C2-C4-C5 102°; C4-C5-C6-C7 -40°; C5-C6-C9-C10 57°; C6-C9-C10-O11 11°; C9-C10-O12-H33 -179°	5.2
4	C1-C2-C4-C5 -103°; C4-C5-C6-C7 169°; C5-C6-C9-C10 -173°; C6-C9-C10-O11 -66°; C9-C10-O12-H33 179°	7.7

CC(=O)c1c(C(F)F)cnc2c1[C@H](C)[C@H](C)CC[C@H](O)C2:

conformer	shape	ΔE (kJ/mol)
1	C1-C2-C4-C5 -93°; C4-C5-C6-F7 180°; C18-C19-O20-H40 -95°; hydrogen bond O20-H···N10 2.13 Å	0.0
2	C1-C2-C4-C5 -79°; C4-C5-C6-F7 71°; C18-C19-O20-H40 -93°; hydrogen bond O20-H···N10 2.11 Å	4.7
3	C1-C2-C4-C5 105°; C4-C5-C6-F7 -177°; C18-C19-O20-H40 173°	9.3
4	C1-C2-C4-C5 -105°; C4-C5-C6-F7 175°; C18-C19-O20-H40 173°	13.8
5	C1-C2-C4-C5 80°; C4-C5-C6-F7 -82°; C18-C19-O20-H40 173°	15.1

CC(=O)c1c(C(F)F)cnc2c1[C@H](C)[C@@H](C)CC[C@H](O)C2:

conformer	shape	ΔE (kJ/mol)
1	C1-C2-C4-C5 80°; C4-C5-C6-F7 -91°; C18-C19-O20-H40 -141°; hydrogen bond O20-H···N10 2.28 Å	0.0
2	C1-C2-C4-C5 -105°; C4-C5-C6-F7 178°; C18-C19-O20-H40 179°	4.4
3	C1-C2-C4-C5 -105°; C4-C5-C6-F7 179°; C18-C19-O20-H40 63°	4.5
4	C1-C2-C4-C5 -105°; C4-C5-C6-F7 59°; C18-C19-O20-H40 170°	8.0
5	C1-C2-C4-C5 -105°; C4-C5-C6-F7 179°; C18-C19-O20-H40 -61°	8.9

CC(=O)c1c([C@H](O)[C@H]2CO[C@H]3NCC[C@H]3C2)ncn1C(C)=O:

conformer	shape	ΔE (kJ/mol)
1	C1-C2-C4-C5 30°; C4-C5-C6-O7 -132°; C5-C6-O7-H27 -45°; C5-C6-C8-C9 -178°; C18-N19-C20-C21 -140°; C6 on C8 equatorial; N12 on C11 axial; C14 on C15 equatorial	0.0
2	C1-C2-C4-C5 29°; C4-C5-C6-O7 -155°; C5-C6-O7-H27 -25°; C5-C6-C8-C9 60°; C18-N19-C20-C21 -141°; hydrogen bond O7-H···N17 2.09 Å	4.5
3	C1-C2-C4-C5 -131°; C4-C5-C6-O7 -141°; C5-C6-O7-H27 -42°; C5-C6-C8-C9 179°; C18-N19-C20-C21 18°; C6 on C8 equatorial; N12 on C11 axial; C14 on C15 equatorial; hydrogen bond O7-H···N17 2.27 Å	7.4
4	C1-C2-C4-C5 -21°; C4-C5-C6-O7 -139°; C5-C6-O7-H27 -34°; C5-C6-C8-C9 -68°; C18-N19-C20-C21 136°; C6 on C8 equatorial; N12 on C11 axial; C14 on C15 equatorial; hydrogen bond O7-H···N17 2.17 Å	7.6
5	C1-C2-C4-C5 -140°; C4-C5-C6-O7 42°; C5-C6-O7-H27 -68°; C5-C6-C8-C9 -180°; C18-N19-C20-C21 24°; hydrogen bond O7-H···O3 1.95 Å	17.1

CC(=O)c1c([C@H](O)[C@H]2CO[C@@H]3NCC[C@H]3C2)ncn1C(C)=O:

conformer	shape	ΔE (kJ/mol)
1	C1-C2-C4-C5 136°; C4-C5-C6-O7 -130°; C5-C6-O7-H27 -47°; C5-C6-C8-C9 179°; C18-N19-C20-C21 -21°; C6 on C8 equatorial; N12 on C11 equatorial; C14 on C15 equatorial	0.0
2	C1-C2-C4-C5 -138°; C4-C5-C6-O7 -72°; C5-C6-O7-H27 66°; C5-C6-C8-C9 173°; C18-N19-C20-C21 19°; C6 on C8 equatorial; N12 on C11 equatorial; C14 on C15 equatorial; hydrogen bond O7-H···O3 2.06 Å	0.6
3	C1-C2-C4-C5 -136°; C4-C5-C6-O7 40°; C5-C6-O7-H27 -70°; C5-C6-C8-C9 -175°; C18-N19-C20-C21 22°; C6 on C8 equatorial; N12 on C11 equatorial; C14 on C15 equatorial; hydrogen bond O7-H···O3 1.97 Å	3.7
4	C1-C2-C4-C5 -133°; C4-C5-C6-O7 21°; C5-C6-O7-H27 -55°; C5-C6-C8-C9 64°; C18-N19-C20-C21 22°; C6 on C8 equatorial; N12 on C11 equatorial; C14 on C15 equatorial; hydrogen bond O7-H···O3 1.89 Å	4.0
5	C1-C2-C4-C5 134°; C4-C5-C6-O7 -128°; C5-C6-O7-H27 -47°; C5-C6-C8-C9 179°; C18-N19-C20-C21 -19°; C6 on C8 equatorial; N12 on C11 equatorial; C14 on C15 equatorial	4.2